## Enthalpies of isomers (computed, gas phase, 298.15 K)

### C8H11N (±0.19 kcal/mol)

isomer: ΔH relative to the lowest isomer listed (kcal/mol)
NC[C@H]1[C@@H]2C=CC=C[C@@H]21: 0.0
NC[C@@H]1[C@@H]2C=CC=C[C@@H]21: 0.8

### C13H14F3P (±0.7 kcal/mol)

C=C(/C=C/c1ccc(C(F)(F)F)cc1)P(C)C: 0.0
CP(C)[C@@H]1C=C(c2ccc(C(F)(F)F)cc2)C1: 8.2
CP(C)C=C=CCc1ccc(C(F)(F)F)cc1: 13.3
CP(C)[C@H]1[C@@H]2[C@@H](c3ccc(C(F)(F)F)cc3)[C@@H]21: 27.8

### C7H11NS (±0.19 kcal/mol)

N#CC[C@@H]1CC[C@@H](S)C1: 0.0
N#CC[C@@H]1CC[C@H](S)C1: 0.3

### C14H26N2O3S (±0.3 kcal/mol)

O=S(=O)(N[C@@H]1CCCCNC1)[C@@H]1CC[C@@H]2OCCC[C@H]21: 0.0
O=S(=O)(N[C@@H]1CCCCNC1)[C@H]1CC[C@@H]2OCCC[C@@H]21: 0.2
O=S(=O)(N[C@@H]1CCCCNC1)[C@@H]1CC[C@H]2OCCC[C@H]12: 2.0
O=S(=O)(N[C@@H]1CCCCNC1)[C@H]1CC[C@@H]2OCCC[C@H]21: 2.8

### C8H12O5S (±0.2 kcal/mol)

C=C[C@@H](O/C=C/C(=O)OC)S(C)(=O)=O: 0.0
C=C[C@@H](O/C=C\C(=O)OC)S(C)(=O)=O: 2.1

### C11H14N2S (±0.2 kcal/mol)

C(=C\[C@@H]1CCNCS1)/c1cccnc1: 0.0
C(=C/[C@@H]1CCNCS1)/c1cccnc1: 3.0

### C3H3FN2S (±0.3 kcal/mol)

Fc1nc(S)c[nH]1: 0.0
Fc1c[nH]c(S)n1: 0.8
Fc1cc(S)[nH]n1: 11.2
Fc1cc(S)n[nH]1: 14.7

### C11H12O2 (±0.2 kcal/mol)

C[C@@H]1C[C@H](c2ccccc2)C(=O)O1: 0.0
C[C@@H]1C[C@@H](c2ccccc2)C(=O)O1: 0.4